Conformers, calculated (gas phase, atoms numbered as in the SMILES, hydrogens last, ±0.004 eV):

**COCCO/C=C\c1ccc([N+](=O)[O-])cc1**

conformer: shape, energy above the lowest (eV)
1: C1-O2-C3-C4 176°; O2-C3-C4-O5 -71°; C3-C4-O5-C6 83°; C4-O5-C6-C7 -177°; C6-C7-C8-C9 -2°, 0.000
2: C1-O2-C3-C4 173°; O2-C3-C4-O5 -71°; C3-C4-O5-C6 84°; C4-O5-C6-C7 -173°; C6-C7-C8-C9 177°, 0.000
3: C1-O2-C3-C4 -177°; O2-C3-C4-O5 68°; C3-C4-O5-C6 172°; C4-O5-C6-C7 171°; C6-C7-C8-C9 -7°, 0.038
4: C1-O2-C3-C4 176°; O2-C3-C4-O5 -71°; C3-C4-O5-C6 174°; C4-O5-C6-C7 179°; C6-C7-C8-C9 -175°, 0.040
5: C1-O2-C3-C4 179°; O2-C3-C4-O5 -179°; C3-C4-O5-C6 -178°; C4-O5-C6-C7 -180°; C6-C7-C8-C9 0°, 0.050

**COCCO/C=C/c1ccncc1**

1: C1-O2-C3-C4 -179°; O2-C3-C4-O5 -180°; C3-C4-O5-C6 179°; C4-O5-C6-C7 1°; C6-C7-C8-C9 -165°, 0.000
2: C1-O2-C3-C4 -176°; O2-C3-C4-O5 73°; C3-C4-O5-C6 -178°; C4-O5-C6-C7 0°; C6-C7-C8-C9 13°, 0.005
3: C1-O2-C3-C4 173°; O2-C3-C4-O5 -74°; C3-C4-O5-C6 79°; C4-O5-C6-C7 -168°; C6-C7-C8-C9 13°, 0.023
4: C1-O2-C3-C4 83°; O2-C3-C4-O5 -75°; C3-C4-O5-C6 179°; C4-O5-C6-C7 1°; C6-C7-C8-C9 -162°, 0.034
5: C1-O2-C3-C4 -178°; O2-C3-C4-O5 -176°; C3-C4-O5-C6 83°; C4-O5-C6-C7 -1°; C6-C7-C8-C9 166°, 0.050

**COCCO/C=C\c1ccncc1**

1: C1-O2-C3-C4 175°; O2-C3-C4-O5 -72°; C3-C4-O5-C6 83°; C4-O5-C6-C7 -175°; C6-C7-C8-C9 176°, 0.000
2: C1-O2-C3-C4 174°; O2-C3-C4-O5 -71°; C3-C4-O5-C6 85°; C4-O5-C6-C7 -173°; C6-C7-C8-C9 179°, 0.000
3: C1-O2-C3-C4 -176°; O2-C3-C4-O5 69°; C3-C4-O5-C6 171°; C4-O5-C6-C7 170°; C6-C7-C8-C9 -6°, 0.040
4: C1-O2-C3-C4 175°; O2-C3-C4-O5 -72°; C3-C4-O5-C6 174°; C4-O5-C6-C7 177°; C6-C7-C8-C9 -175°, 0.041